Calculated effects of one substituent (isolated molecules, 298.15 K, from a machine-learned potential, ±0.02 eV):

**Bond dissociation enthalpy**

substituent: molecule, product, bond dissociation enthalpy (eV)
- acetamido: CC(=O)NCC(=O)Nc1cccc(N(C)C)c1, CC(=O)N[CH]C(=O)Nc1cccc(N(C)C)c1 + [H], 3.730
- methylsulfonyl: CN(C)c1cccc(NC(=O)CS(C)(=O)=O)c1, CN(C)c1cccc(NC(=O)[CH]S(C)(=O)=O)c1 + [H], 4.304
- methoxycarbonyl: COC(=O)CC(=O)Nc1cccc(N(C)C)c1, COC(=O)[CH]C(=O)Nc1cccc(N(C)C)c1 + [H], 3.988
- acetyl: CC(=O)CC(=O)Nc1cccc(N(C)C)c1, CC(=O)[CH]C(=O)Nc1cccc(N(C)C)c1 + [H], 3.908
- formyl: CN(C)c1cccc(NC(=O)CC=O)c1, CN(C)c1cccc(NC(=O)[CH]C=O)c1 + [H], 3.868
- fluoro: CN(C)c1cccc(NC(=O)CF)c1, CN(C)c1cccc(NC(=O)[CH]F)c1 + [H], 4.127
- methyl: CCC(=O)Nc1cccc(N(C)C)c1, C[CH]C(=O)Nc1cccc(N(C)C)c1 + [H], 4.026
- isopropyl: CC(C)CC(=O)Nc1cccc(N(C)C)c1, CC(C)[CH]C(=O)Nc1cccc(N(C)C)c1 + [H], 4.079
- tert-butyl: CN(C)c1cccc(NC(=O)CC(C)(C)C)c1, CN(C)c1cccc(NC(=O)[CH]C(C)(C)C)c1 + [H], 4.144
- mercapto: CN(C)c1cccc(NC(=O)CS)c1, CN(C)c1cccc(NC(=O)[CH]S)c1 + [H], 3.810
- chloro: CN(C)c1cccc(NC(=O)CCl)c1, CN(C)c1cccc(NC(=O)[CH]Cl)c1 + [H], 4.028
- trifluoromethyl: CN(C)c1cccc(NC(=O)CC(F)(F)F)c1, CN(C)c1cccc(NC(=O)[CH]C(F)(F)F)c1 + [H], 4.320
- amino: CN(C)c1cccc(NC(=O)CN)c1, CN(C)c1cccc(NC(=O)[CH]N)c1 + [H], 3.708
- dimethylamino: CN(C)CC(=O)Nc1cccc(N(C)C)c1, CN(C)[CH]C(=O)Nc1cccc(N(C)C)c1 + [H], 3.897
- nitro: CN(C)c1cccc(NC(=O)C[N+](=O)[O-])c1, CN(C)c1cccc(NC(=O)[CH][N+](=O)[O-])c1 + [H], 4.121
- methoxy: COCC(=O)Nc1cccc(N(C)C)c1, CO[CH]C(=O)Nc1cccc(N(C)C)c1 + [H], 3.859
- hydroxymethyl: CN(C)c1cccc(NC(=O)CCO)c1, CN(C)c1cccc(NC(=O)[CH]CO)c1 + [H], 4.143
- methylthio: CSCC(=O)Nc1cccc(N(C)C)c1, CS[CH]C(=O)Nc1cccc(N(C)C)c1 + [H], 3.927
- H: CC(=O)Nc1cccc(N(C)C)c1, [CH2]C(=O)Nc1cccc(N(C)C)c1 + [H], 4.241
- aminomethyl: CN(C)c1cccc(NC(=O)CCN)c1, CN(C)c1cccc(NC(=O)[CH]CN)c1 + [H], 4.169
- ethyl: CCCC(=O)Nc1cccc(N(C)C)c1, CC[CH]C(=O)Nc1cccc(N(C)C)c1 + [H], 4.061
- bromo: CN(C)c1cccc(NC(=O)CBr)c1, CN(C)c1cccc(NC(=O)[CH]Br)c1 + [H], 4.072
- hydroxy: CN(C)c1cccc(NC(=O)CO)c1, CN(C)c1cccc(NC(=O)[CH]O)c1 + [H], 3.653
- cyclopropyl: CN(C)c1cccc(NC(=O)CC2CC2)c1, CN(C)c1cccc(NC(=O)[CH]C2CC2)c1 + [H], 3.995
- carboxy: CN(C)c1cccc(NC(=O)CC(=O)O)c1, CN(C)c1cccc(NC(=O)[CH]C(=O)O)c1 + [H], 3.989
- vinyl: C=CCC(=O)Nc1cccc(N(C)C)c1, C=C[CH]C(=O)Nc1cccc(N(C)C)c1 + [H], 3.565
- carbamoyl: CN(C)c1cccc(NC(=O)CC(N)=O)c1, CN(C)c1cccc(NC(=O)[CH]C(N)=O)c1 + [H], 3.996
- ethynyl: C#CCC(=O)Nc1cccc(N(C)C)c1, C#C[CH]C(=O)Nc1cccc(N(C)C)c1 + [H], 3.743
- cyano: CN(C)c1cccc(NC(=O)CC#N)c1, CN(C)c1cccc(NC(=O)[CH]C#N)c1 + [H], 3.943
- acetoxy: CC(=O)OCC(=O)Nc1cccc(N(C)C)c1, CC(=O)O[CH]C(=O)Nc1cccc(N(C)C)c1 + [H], 4.011

substituent: molecule, product, bond dissociation enthalpy (eV)
- amino: NCOC(=O)OCF, NCOC([O])=O + [CH2]F, 4.095
- H: COC(=O)OCF, COC([O])=O + [CH2]F, 4.097
- hydroxymethyl: O=C(OCF)OCCO, [O]C(=O)OCCO + [CH2]F, 4.105
- methoxymethyl: COCCOC(=O)OCF, COCCOC([O])=O + [CH2]F, 4.097
- fluoro: O=C(OCF)OCF, [O]C(=O)OCF + [CH2]F, 4.125
- 4-nitrophenyl: O=C(OCF)OCc1ccc([N+](=O)[O-])cc1, [O]C(=O)OCc1ccc([N+](=O)[O-])cc1 + [CH2]F, 4.126

**Deprotonation enthalpy**

substituent: molecule, product, deprotonation enthalpy (eV)
- carbamoyl: CC(CCl)CC(N)=O, CC([CH-]C(N)=O)CCl, 15.842
- methoxycarbonyl: COC(=O)CC(C)CCl, COC(=O)[CH-]C(C)CCl, 15.707
- methylsulfonyl: CC(CCl)CS(C)(=O)=O, CC([CH-]S(C)(=O)=O)CCl, 15.566
- cyano: CC(CCl)CC#N, CC([CH-]C#N)CCl, 15.809
- carboxy: CC(CCl)CC(=O)O, CC([CH-]C(=O)O)CCl, 15.583
- nitro: CC(CCl)C[N+](=O)[O-], CC([CH-][N+](=O)[O-])CCl, 15.065
- formyl: CC(CCl)CC=O, CC([CH-]C=O)CCl, 15.379
- acetyl: CC(=O)CC(C)CCl, CC(=O)[CH-]C(C)CCl, 15.498